Calculated reaction thermochemistry (gas phase, 298.15 K, ±0.03 eV)

| reaction | ΔH (eV) |
| --- | --- |
| COC(=O)C=CS + Cl (hydrogen chloride) = COC(=O)CC(S)Cl | -0.348 |
| COC(=O)C=CS + O (water) = COC(=O)CC(O)S | -0.339 |
| COC(=O)C=CS(C)(=O)=O + O (water) = COC(=O)C(O)CS(C)(=O)=O | -0.656 |
| COC(=O)C=CS(C)(=O)=O + C (methane) = C=CS(C)(=O)=O + COC(C)=O (methyl acetate) | 0.116 |